Relaxed molecules: calculated positions (Å); atoms in no particular order

Positions:
H1 -1.327 -0.280 0.616
H2 1.485 -0.219 -0.488
O3 -0.654 0.772 -1.909
C4 0.646 0.286 -0.006
H5 -0.478 2.121 -0.350
C6 0.146 1.420 -0.905
O7 -1.721 -1.189 -2.120
H8 1.601 1.414 3.408
N9 -0.227 -2.059 0.144
H10 -0.907 -2.630 -0.343
C11 -0.548 -0.667 -0.056
C12 -1.059 -0.438 -1.468
H13 0.942 1.956 -1.409
C14 1.029 0.724 1.326
C15 1.326 1.093 2.435
H16 -0.252 -2.303 1.123

Bonds of each atom but hydrogen, with their lengths:
O3: C6 1.438, C12 1.350
C4: H2 1.091, C6 1.531, C11 1.529, C14 1.454
C6: O3 1.438, C4 1.531, H5 1.090, H13 1.084
O7: C12 1.195
N9: H10 1.013, C11 1.442, H16 1.009
C11: H1 1.099, C4 1.529, N9 1.442, C12 1.519
C12: O3 1.350, O7 1.195, C11 1.519
C14: C4 1.454, C15 1.206
C15: H8 1.061, C14 1.206

Double bond: O7=C12
Triple bond: C14#C15

SMILES: C#C[C@@H]1COC(=O)[C@H]1N

Atoms in the order of the SMILES: C15, C14, C4, C6, O3, C12, O7, C11, N9

---

Positions:
H1 -0.356 -0.863 -1.973
C2 -1.415 3.438 1.336
H3 -2.046 0.412 3.643
H4 -3.158 4.305 2.248
H5 -1.348 -1.979 -0.239
O6 1.707 0.357 -0.135
H7 2.768 -2.879 -1.905
C8 0.127 0.045 2.041
C9 0.799 -0.458 -0.234
C10 2.966 -1.810 -2.015
H11 -0.077 -0.631 2.874
H12 1.039 -2.694 -3.803
C13 1.296 -1.635 -3.873
C14 -1.870 1.261 2.994
H15 -3.562 2.362 3.725
H16 -2.140 -0.811 0.821
C17 0.571 -1.231 -1.523
C18 -0.564 2.343 1.289
H19 1.950 -0.029 -2.609
H20 -1.310 -2.214 1.510
C21 -1.275 -1.469 0.713
H22 0.426 -1.104 -4.263
H23 3.288 -1.413 -1.055
C24 -2.724 2.360 3.043
N25 -0.048 -0.708 0.806
H26 1.167 0.355 2.084
H27 -1.233 4.288 0.692
C28 -2.498 3.449 2.212
C29 -0.785 1.243 2.121
C30 1.719 -1.091 -2.515
H31 0.283 2.328 0.614
H32 3.786 -1.696 -2.724
H33 2.104 -1.539 -4.598
H34 0.411 -2.290 -1.303

Bonds of each atom but hydrogen, with their lengths:
C2: C18 1.388, H27 1.082, C28 1.393
O6: C9 1.224
C8: H11 1.092, N25 1.457, H26 1.086, C29 1.508
C9: O6 1.224, C17 1.520, N25 1.364
C10: H7 1.093, H23 1.088, C30 1.524, H32 1.090
C13: H12 1.092, H22 1.091, C30 1.523, H33 1.090
C14: H3 1.083, C24 1.393, C29 1.393
C17: H1 1.094, C9 1.520, C30 1.524, H34 1.093
C18: C2 1.388, C29 1.397, H31 1.083
C21: H5 1.082, H16 1.092, H20 1.092, N25 1.447
C24: C14 1.393, H15 1.080, C28 1.388
N25: C8 1.457, C9 1.364, C21 1.447
C28: C2 1.393, H4 1.081, C24 1.388
C29: C8 1.508, C14 1.393, C18 1.397
C30: C10 1.524, C13 1.523, C17 1.524, H19 1.091

Double bond: O6=C9
Aromatic bonds: C2:C18, C2:C28, C14:C24, C14:C29, C18:C29, C24:C28

SMILES: CC(C)CC(=O)N(C)Cc1ccccc1

Atoms in the order of the SMILES: C10, C30, C13, C17, C9, O6, N25, C21, C8, C29, C18, C2, C28, C24, C14

---

Positions:
H1 2.175 0.905 -0.228
C2 -0.317 0.197 0.382
Br3 -2.074 -1.971 -0.099
H4 0.043 -0.339 1.262
C5 -1.772 -0.067 0.106
Cl6 -0.192 1.961 0.849
O7 0.421 -0.073 -0.732
H8 -2.072 0.413 -0.819
H9 2.282 -0.400 -1.434
C10 1.822 -0.088 -0.503
H11 -2.390 0.263 0.932
H12 2.071 -0.800 0.286

Bonds of each atom but hydrogen, with their lengths:
C2: H4 1.091, C5 1.504, Cl6 1.829, O7 1.363
Br3: C5 1.939
C5: C2 1.504, Br3 1.939, H8 1.084, H11 1.083
Cl6: C2 1.829
O7: C2 1.363, C10 1.420
C10: H1 1.089, O7 1.420, H9 1.084, H12 1.092

SMILES: CO[C@@H](Cl)CBr

Atoms in the order of the SMILES: C10, O7, C2, Cl6, C5, Br3

---

Positions:
N1 1.625 3.866 -0.134
H2 -1.237 -2.250 0.152
C3 2.265 -0.861 -0.634
C4 1.376 1.280 -0.260
H5 -1.723 0.357 1.743
C6 1.493 2.718 -0.185
C7 -2.478 -0.423 -0.173
H8 -3.299 -1.014 -0.546
N9 0.180 0.762 0.011
C10 -1.228 -1.175 0.228
H11 3.438 0.953 -0.812
H12 -2.321 0.531 -0.650
H13 3.067 -1.543 -0.883
C14 -2.117 -0.529 1.267
C15 2.480 0.509 -0.596
H16 -2.686 -1.195 1.896
C17 0.082 -0.572 -0.058
N18 1.082 -1.411 -0.369

Bonds of each atom but hydrogen, with their lengths:
N1: C6 1.157
C3: H13 1.082, C15 1.387, N18 1.331
C4: C6 1.445, N9 1.331, C15 1.388
C6: N1 1.157, C4 1.445
C7: H8 1.078, C10 1.513, H12 1.078, C14 1.488
N9: C4 1.331, C17 1.339
C10: H2 1.078, C7 1.513, C14 1.512, C17 1.470
C14: H5 1.080, C7 1.488, C10 1.512, H16 1.078
C15: C3 1.387, C4 1.388, H11 1.078
C17: N9 1.339, C10 1.470, N18 1.342
N18: C3 1.331, C17 1.342

Triple bond: N1#C6
Aromatic bonds: C3:C15, C3:N18, C4:N9, C4:C15, N9:C17, C17:N18

SMILES: N#Cc1ccnc(C2CC2)n1

Atoms in the order of the SMILES: N1, C6, C4, C15, C3, N18, C17, C10, C14, C7, N9

---

Positions:
H1 -1.926 -0.904 0.897
H2 1.849 -0.035 1.360
C3 -0.297 0.430 1.624
C4 0.240 -0.671 -0.076
H5 -1.171 1.172 -1.020
C6 -0.937 -0.469 0.862
O7 -0.463 1.056 -1.659
H8 0.672 -1.673 -0.045
H9 -0.576 0.984 2.508
H10 1.268 1.282 0.309
C11 0.027 -0.266 -1.521
H12 0.975 -0.291 -2.059
H13 -0.650 -0.979 -2.003
C14 0.989 0.365 0.826

Bonds of each atom but hydrogen, with their lengths:
C3: C6 1.341, H9 1.080, C14 1.515
C4: C6 1.519, H8 1.092, C11 1.516, C14 1.565
C6: H1 1.081, C3 1.341, C4 1.519
O7: H5 0.961, C11 1.417
C11: C4 1.516, O7 1.417, H12 1.090, H13 1.095
C14: H2 1.088, C3 1.515, C4 1.565, H10 1.089

Double bond: C3=C6

SMILES: OC[C@@H]1C=CC1

Atoms in the order of the SMILES: O7, C11, C4, C6, C3, C14

---

Positions:
C1 1.275 2.418 0.054
B2 1.393 -0.038 0.696
C3 -0.794 -3.208 0.717
C4 -0.240 -1.936 -1.207
H5 -1.337 0.272 0.172
H6 0.516 -2.670 -1.527
H7 2.531 0.144 1.025
C8 0.879 -1.508 0.854
H9 -0.044 -3.983 0.496
C10 -1.473 2.344 -0.359
Cl11 -1.588 4.947 -1.060
H12 -1.191 -2.204 -1.665
H13 0.782 -1.618 1.946
H14 1.686 -2.216 0.587
H15 1.151 4.499 -0.507
H16 -1.734 -3.495 0.246
N17 -0.384 -1.900 0.238
H18 0.055 -0.956 -1.578
C19 0.594 1.204 0.243
H20 -0.945 -3.175 1.795
C21 -0.754 3.519 -0.555
C22 -0.796 1.197 0.028
C23 0.619 3.571 -0.352
H24 2.342 2.453 0.229
H25 -2.542 2.339 -0.517

Bonds of each atom but hydrogen, with their lengths:
C1: C19 1.405, C23 1.387, H24 1.082
B2: H7 1.199, C8 1.565, C19 1.545
C3: H9 1.101, H16 1.090, N17 1.452, H20 1.089
C4: H6 1.101, H12 1.089, N17 1.453, H18 1.089
C8: B2 1.565, H13 1.102, H14 1.106, N17 1.459
C10: C21 1.391, C22 1.387, H25 1.081
Cl11: C21 1.729
N17: C3 1.452, C4 1.453, C8 1.459
C19: C1 1.405, B2 1.545, C22 1.407
C21: C10 1.391, Cl11 1.729, C23 1.389
C22: H5 1.081, C10 1.387, C19 1.407
C23: C1 1.387, H15 1.081, C21 1.389

Aromatic bonds: C1:C19, C1:C23, C10:C21, C10:C22, C19:C22, C21:C23

SMILES: CN(C)CBc1ccc(Cl)cc1

Atoms in the order of the SMILES: C3, N17, C4, C8, B2, C19, C22, C10, C21, Cl11, C23, C1